Conformers, computed (gas phase, atoms numbered as in the SMILES, hydrogens last, machine-learned potential, ±0.4 kJ/mol)

CCS[C@@H]1CCC[C@@H]1O:

conformer: shape | energy above the lowest (kJ/mol)
1: C1-C2-S3-C4 69°; C2-S3-C4-C5 -173°; C7-C8-O9-H23 -150° | 0.00
2: C1-C2-S3-C4 176°; C2-S3-C4-C5 -169°; C7-C8-O9-H23 -153° | 0.14
3: C1-C2-S3-C4 -65°; C2-S3-C4-C5 -47°; C7-C8-O9-H23 -156° | 6.87
4: C1-C2-S3-C4 78°; C2-S3-C4-C5 -151°; C7-C8-O9-H23 -62° | 8.08
5: C1-C2-S3-C4 173°; C2-S3-C4-C5 36°; C7-C8-O9-H23 -173° | 8.69

C=CCCC(=O)C(=O)COC(C)=O:

1: C1-C2-C3-C4 113°; C2-C3-C4-C5 -58°; C3-C4-C5-O6 118°; C4-C5-C7-O8 -26°; C5-C7-C9-O10 -179° | 0.00
2: C1-C2-C3-C4 118°; C2-C3-C4-C5 178°; C3-C4-C5-O6 0°; C4-C5-C7-O8 9°; C5-C7-C9-O10 178° | 3.98
3: C1-C2-C3-C4 -118°; C2-C3-C4-C5 -70°; C3-C4-C5-O6 -6°; C4-C5-C7-O8 -9°; C5-C7-C9-O10 -176° | 3.99
4: C1-C2-C3-C4 0°; C2-C3-C4-C5 -180°; C3-C4-C5-O6 0°; C4-C5-C7-O8 -8°; C5-C7-C9-O10 -178° | 3.99
5: C1-C2-C3-C4 118°; C2-C3-C4-C5 -71°; C3-C4-C5-O6 -21°; C4-C5-C7-O8 39°; C5-C7-C9-O10 29° | 4.90